Calculated heats of reaction (isolated molecules, 298.15 K, from a machine-learned potential, ±0.02 eV):

| reaction | type | heat of reaction (eV) | Gibbs energy of reaction (eV) |
| --- | --- | --- | --- |
| CCC(N)CO -> C=C(N)CC + O | loss of water | 0.196 | -0.291 |
| CCC(N)COC + ClCl -> CCC(N)C(Cl)OC + Cl | chlorination of a saturated carbon | -1.512 | -1.483 |